Bonds broken and formed (calculated, gas phase, 298.15 K, bond dissociation enthalpies in kJ/mol, ±2 kJ/mol):

O=C(O)CCCF + chlorine, ClCl → O=C(O)CCCl + FCCl: ΔH -76.9 kJ/mol
  broken: C-C in O=C(O)CCCF 387.7, Cl-Cl in chlorine, ClCl 242.0
  formed: C-Cl in O=C(O)CCCl 351.5, C-Cl in FCCl 355.1

O=CCCCBr + hydrogen peroxide, OO → OCCCBr + formic acid, O=CO: ΔH -290.9 kJ/mol
  broken: C-C in O=CCCCBr 354.1, O-O in hydrogen peroxide, OO 209.5
  formed: C-O in OCCCBr 397.7, C-O in formic acid, O=CO 456.8